## Bonds broken and formed, computed (isolated molecules, 298.15 K, bond dissociation enthalpies in kcal/mol, ±0.5 kcal/mol)

COCCC(C)C(N)=O + C -> CC + COCCCC(N)=O: ΔH 4.5 kcal/mol
  broken: C-C in COCCC(C)C(N)=O 84.8, C-H in C 104.7
  formed: C-C in CC 90.0, C-H in COCCCC(N)=O 95.0